Reaction energies (calculated, isolated molecules, 298.15 K, ±0.6 kcal/mol)

reaction	type	heat of reaction (kcal/mol)	ΔG (kcal/mol)
O=C(O)n1cccc1 + ClCl ⇌ O=C(O)n1ccc(Cl)c1 + Cl	chlorination of the aromatic ring	-26.7	-26.3
O=C(O)n1cccc1 + ClCl ⇌ O=C(O)n1cccc1Cl + Cl	chlorination of the aromatic ring	-21.9	-21.6
O=C(O)n1cccc1 + O[N+](=O)[O-] ⇌ O=C(O)n1ccc([N+](=O)[O-])c1 + O	nitration of the aromatic ring with nitric acid	-28.4	-27.2
O=C(O)n1cccc1 + CN ⇌ CNC(=O)n1cccc1 + O	condensation of the acid with methylamine	-6.1	-5.6
O=C(O)n1cccc1 + O[N+](=O)[O-] ⇌ O=C(O)n1cccc1[N+](=O)[O-] + O	nitration of the aromatic ring with nitric acid	-22.0	-20.2
O=C(O)n1cccc1 + CO ⇌ COC(=O)n1cccc1 + O	esterification with methanol	-5.0	-3.9
O=[N+]([O-])n1cccc1 + O[N+](=O)[O-] ⇌ O=[N+]([O-])c1cccn1[N+](=O)[O-] + O	nitration of the aromatic ring with nitric acid	-17.1	-16.1
O=[N+]([O-])n1cccc1 + O[N+](=O)[O-] ⇌ O=[N+]([O-])c1ccn([N+](=O)[O-])c1 + O	nitration of the aromatic ring with nitric acid	-26.7	-25.9
O=[N+]([O-])n1cccc1 + ClCl ⇌ O=[N+]([O-])n1ccc(Cl)c1 + Cl	chlorination of the aromatic ring	-26.0	-26.0
O=[N+]([O-])n1cccc1 + ClCl ⇌ O=[N+]([O-])n1cccc1Cl + Cl	chlorination of the aromatic ring	-20.1	-20.2
BrC1CCNCC1 + N ⇌ NC1CCNCC1 + Br	exchange of bromine for amino	5.6	6.0
BrC1CCNCC1 + ClCl ⇌ ClC1CC(Br)CCN1 + Cl	chlorination of a saturated carbon	-31.9	-31.4
BrC1CCNCC1 ⇌ C1=CCNCC1 + Br	loss of hydrogen bromide	19.0	7.7
BrC1CCNCC1 + ClCl ⇌ ClC1CNCCC1Br + Cl	chlorination of a saturated carbon	-30.8	-30.1
BrC1CCNCC1 + Cl ⇌ ClC1CCNCC1 + Br	exchange of bromine for chlorine	1.6	1.4
BrN1CCCCC1 + ClCl ⇌ ClC1CCCN(Br)C1 + Cl	chlorination of a saturated carbon	-30.8	-30.3
BrN1CCCCC1 + ClCl ⇌ ClC1CCN(Br)CC1 + Cl	chlorination of a saturated carbon	-31.2	-30.7